Geometry of CN(CS)C(=O)CCCO, C6H13NO2S, computed (isolated molecules, Å, at the energy minimum)

23
CN(CS)C(=O)CCCO
H -0.97 -1.87 -1.71
C 1.34 -1.44 -0.35
O -1.69 -0.44 -0.44
H 2.05 -0.63 -0.15
H 1.15 2.05 1.06
H 0.55 -1.39 1.67
H -0.41 -2.32 0.54
N -0.61 0.92 0.99
H 0.35 1.80 2.62
H -2.50 1.59 0.47
H -1.50 2.75 1.38
C 0.87 -1.32 -1.80
O -0.17 -2.24 -2.10
H -1.36 1.82 -1.73
H 1.88 -2.38 -0.21
H 1.25 0.48 1.86
H 1.70 -1.55 -2.47
S -1.00 2.83 -0.93
C 0.18 -1.41 0.65
C 0.60 1.33 1.67
C -1.50 1.99 0.60
H 0.55 -0.30 -2.00
C -0.78 -0.28 0.37

Rotational constants (GHz): 1.635, 0.733, 0.634